Calculated reaction energies (gas phase, 298.15 K, ±0.9 kcal/mol)

reaction: ΔH (kcal/mol) | Gibbs energy of reaction (kcal/mol)
CC(C)c1cccc(S(=O)(=O)NCC(F)(F)F)c1 + O[N+](=O)[O-] = CC(C)c1cc([N+](=O)[O-])cc(S(=O)(=O)NCC(F)(F)F)c1 + O: -29.2 | -27.6
CC(C)c1cccc(S(=O)(=O)NCC(N)=O)c1 + ClCl = CC(C)c1cccc(S(=O)(=O)NC(Cl)C(N)=O)c1 + Cl: -27.6 | -26.6
CC(C)c1cccc(S(=O)(=O)NCCN)c1 + ClCl = CC(C)c1cc(S(=O)(=O)NCCN)ccc1Cl + Cl: -28.8 | -27.8
CC(C)c1cccc(S(=O)(=O)NCCl)c1 + ClCl = CC(CCl)c1cccc(S(=O)(=O)NCCl)c1 + Cl: -24.9 | -24.4
CC(C)c1cccc(S(=O)(=O)NCF)c1 + O[N+](=O)[O-] = CC(C)c1ccc([N+](=O)[O-])c(S(=O)(=O)NCF)c1 + O: -25.4 | -23.5
CC(C)c1cccc(S(=O)(=O)NCS(C)(=O)=O)c1 + O[N+](=O)[O-] = CC(C)c1cc([N+](=O)[O-])cc(S(=O)(=O)NCS(C)(=O)=O)c1 + O: -28.2 | -26.7
CCCNS(=O)(=O)c1cccc(Br)c1 + ClCl = CCCNS(=O)(=O)c1ccc(Cl)c(Br)c1 + Cl: -26.8 | -26.3
CCCNS(=O)(=O)c1cccc(C#N)c1 + O = CCCNS(=O)(=O)c1cccc(C(N)=O)c1: -19.3 | -7.8